Vibrations of CC[C@H](O)CC(=O)Cc1ccc(C(F)(F)F)cc1, C13H15F3O2 (computed, isolated molecules, harmonic)

Vibrational wavenumbers, cm⁻¹: 6, 16, 27, 34, 61, 88, 109, 129, 136, 178, 213, 230, 275, 299, 322, 334, 345, 404, 409, 416, 460, 487, 503, 548, 553, 584, 596, 628, 646, 652, 750, 766, 786, 828, 840, 858, 863, 887, 932, 955, 978, 996, 1006, 1038, 1049, 1084, 1089, 1092, 1122, 1134, 1176, 1179, 1206, 1207, 1218, 1224, 1230, 1275, 1302, 1323, 1337, 1346, 1354, 1358, 1384, 1400, 1418, 1433, 1450, 1460, 1482, 1485, 1504, 1518, 1558, 1630, 1667, 1756, 2990, 3021, 3032, 3043, 3062, 3067, 3076, 3114, 3126, 3139, 3182, 3187, 3211, 3214, 3787
Zero-point energy: 687 kJ/mol
Entropy at 298.15 K (vibrations below 60 cm^-1 counted as 60): 569.0 J/(mol K)
Rotational constants (GHz): 0.754, 0.161, 0.148